**Computed enthalpies of isomers (gas phase, 298.15 K)**

C8H10O2 (±0.2 kcal/mol):

isomer	enthalpy above the lowest of these (kcal/mol)
C#CC/C=C/C(=O)CCO	0.0
C#CC/C=C\C(=O)CCO	2.1

C8H9NO3 (±0.2 kcal/mol):

isomer	enthalpy above the lowest of these (kcal/mol)
CC(=O)C/C(=N/O)c1ccco1	0.0
CC(=O)C/C(=N\O)c1ccco1	0.8

C5H11N3O2 (±0.2 kcal/mol):

isomer	enthalpy above the lowest of these (kcal/mol)
CN(/C=C/CN)C[N+](=O)[O-]	0.0
CN(/C=C\CN)C[N+](=O)[O-]	4.1

C11H13NO3 (±0.2 kcal/mol):

isomer	enthalpy above the lowest of these (kcal/mol)
C=CO[C@H](/C=C/c1ccco1)NC(C)=O	0.0
C=CO[C@H](/C=C\c1ccco1)NC(C)=O	1.1

C9H14O (±0.2 kcal/mol):

isomer	enthalpy above the lowest of these (kcal/mol)
C#CCC/C(O)=C/C(C)C	0.0
C#CCC/C(O)=C\C(C)C	0.7

C7H9N3O4 (±0.2 kcal/mol):

isomer	enthalpy above the lowest of these (kcal/mol)
CC(=O)O[C@H]1CO[C@@H](C(=O)N=[N+]=[N-])C1	0.0
CC(=O)O[C@H]1CO[C@H](C(=O)N=[N+]=[N-])C1	0.9

C8H8OS (±0.5 kcal/mol):

isomer	enthalpy above the lowest of these (kcal/mol)
S/C=C\Oc1ccccc1	0.0
S=CCOc1ccccc1	4.9
SC1=C[C@H](c2ccco2)C1	25.9
CSC#CCc1ccco1	35.3

C13H18N4O5S (±1 kcal/mol):

isomer	enthalpy above the lowest of these (kcal/mol)
O=C(O)C[C@H](c1nsnc1O)[C@]1(C(=O)O)CCC[C@@H]2NCN[C@H]21	0.0
CN(C)c1[nH]c2c(c1C(=O)OC(N)=O)[C@H](S)C[C@@](C)([N+](=O)[O-])C2	58.2
COc1cccc([C@H](C#N)O[C@]2(C)NOC[C@]2(N)S(N)(=O)=O)c1	88.1